Geometry (calculated, isolated molecules, Å, at the energy minimum):

36
C11H12ClF4N3O3S2
C 1.890 1.856 1.554
H 1.265 3.899 1.281
H -0.249 -1.735 0.989
N -2.735 -4.091 -2.922
F 4.271 0.650 2.229
Cl -1.605 3.692 0.525
C -1.846 -0.771 -1.714
F 3.697 2.107 3.690
C 4.074 1.957 2.411
C 1.478 -0.488 1.198
N -2.288 -2.056 -1.877
O 3.180 2.483 1.560
H 1.290 -0.414 2.269
C -0.779 0.251 0.304
H 1.645 1.543 2.571
C -0.500 2.743 1.581
C 0.918 2.899 1.027
H 0.909 2.820 -0.059
C -2.565 -4.677 -4.077
N -1.651 -2.429 -4.138
H -2.891 -5.684 -4.287
H -0.572 3.208 2.562
C -2.088 -0.203 -0.317
S -1.114 1.081 1.888
S -1.776 -3.677 -5.204
C 0.214 -0.901 0.458
F 5.223 2.583 2.245
F -2.692 -1.154 0.502
H -2.734 -2.499 -1.090
H -2.776 0.637 -0.406
H -0.365 0.998 -0.372
O -1.302 -0.092 -2.550
H 0.477 -1.249 -0.543
O 1.928 0.765 0.696
C -2.202 -2.832 -3.020
H 2.268 -1.220 1.035
SMILES: O=C(Nc1ncsn1)[C@@H](F)[C@@H]1CCO[C@@H](OC(F)(F)F)C[C@@H](Cl)S1

36
C11H12ClF4N3O3S2
H -1.450 2.077 -0.159
H -0.258 0.864 -3.578
F -0.470 -2.257 2.119
C -1.283 1.047 -0.475
N 3.613 0.055 3.604
C 2.469 -0.451 3.996
H 0.846 -2.912 0.749
H 3.038 0.386 7.027
S -1.418 -2.086 -0.721
N 2.099 -0.396 5.315
H 0.306 0.805 0.935
F -2.436 3.897 -3.883
H -2.107 -0.512 -4.053
H -1.867 -2.523 -2.916
C -0.105 -1.103 0.066
S 4.343 0.667 4.946
C 0.500 -1.965 1.159
C -1.905 -0.403 -2.987
H -2.249 0.597 -0.699
N 1.561 -1.059 3.147
C 3.061 0.205 5.964
H -2.866 -0.268 -2.493
O -0.444 1.046 -1.629
C 1.693 -1.260 1.799
O -1.988 1.922 -3.142
C -1.291 -1.706 -2.486
F -0.489 3.572 -3.022
C -1.467 3.011 -3.730
H 0.674 -0.961 -0.682
O 2.633 -0.932 1.118
F -0.960 2.733 -4.937
H 0.722 -1.399 3.588
C -0.572 0.251 0.595
C -1.060 0.855 -2.844
Cl 0.366 -1.912 -3.134
H -1.242 0.118 1.446
SMILES: O=C(Nc1ncsn1)[C@@H](F)[C@@H]1CCO[C@H](OC(F)(F)F)C[C@@H](Cl)S1

36
C11H12ClF4N3O3S2
H 0.649 -0.036 -1.045
N 1.375 -3.602 -3.298
C -1.777 0.589 2.656
C 0.628 -2.636 -0.614
O -1.205 1.625 -0.005
H -2.989 2.210 0.572
H -1.038 -0.837 0.480
N 3.566 -3.651 -2.512
H -2.462 0.047 2.007
F -1.350 4.063 -1.433
F -1.927 5.712 -0.184
C 0.213 1.678 0.160
H 4.672 -4.336 -4.164
C -0.024 -0.727 0.864
H 0.028 -2.808 1.428
C 3.717 -4.068 -3.741
H 2.651 -2.819 -0.430
H 1.802 0.262 0.262
H -0.859 2.538 2.732
C -2.070 4.410 -0.366
N 1.882 -2.942 -1.068
O -1.671 3.789 0.759
O -0.402 -2.740 -1.235
F -3.349 4.164 -0.660
S -0.157 -0.241 2.616
C -1.772 2.084 2.350
F 1.889 -2.061 1.348
H 0.468 2.066 1.146
C 0.743 0.272 -0.000
Cl -2.375 0.362 4.327
S 2.244 -4.138 -4.590
H -2.606 2.556 2.867
C -1.956 2.383 0.869
C 0.601 -2.110 0.819
C 2.230 -3.406 -2.325
H 0.630 2.347 -0.592
SMILES: O=C(Nc1ncsn1)[C@@H](F)[C@@H]1CCO[C@H](OC(F)(F)F)C[C@H](Cl)S1

47
C15H25NO5S
H -4.551 -0.924 -2.763
C 0.010 1.502 1.599
O 3.595 0.488 3.403
C 0.105 -1.208 0.787
O 3.923 2.296 -0.335
N 4.939 0.611 1.598
H -0.660 2.226 2.063
H -4.164 0.916 -1.152
C 3.753 0.767 2.229
C 2.575 1.246 1.338
O -2.462 -2.360 -3.037
C -1.504 -1.337 -0.989
C -3.544 -3.058 -2.498
C -4.575 -1.097 -1.684
C 3.027 2.436 0.475
C -1.338 -2.281 -2.181
H 1.596 0.493 -0.445
H -3.238 -4.044 -2.139
H 2.734 4.439 -0.147
C 1.391 1.572 2.254
H -0.527 -1.890 -2.793
H -4.260 -3.150 -3.317
H -2.136 0.159 -2.413
H 0.029 1.727 0.531
C -3.728 -0.068 -0.961
H -5.609 -1.033 -1.345
C -2.252 -0.050 -1.347
O -0.158 -1.059 -0.588
H 1.540 2.558 2.694
H 1.271 3.688 0.544
H -0.251 -2.186 1.129
C 1.618 -1.142 0.951
H 1.417 0.878 3.091
H 1.871 -1.241 2.007
H -1.769 0.759 -0.800
O -4.118 -2.420 -1.397
C 2.254 0.109 0.334
H 3.182 -0.158 -0.165
H 2.574 4.191 1.606
S -0.840 -0.076 1.852
H -1.059 -3.280 -1.830
H -2.020 -1.839 -0.170
H 5.072 0.987 0.675
H 2.015 -2.018 0.438
H 5.726 0.346 2.161
C 2.353 3.774 0.622
H -3.807 -0.246 0.114
SMILES: CC(=O)[C@@]1(C(N)=O)CCS[C@@H](O[C@H]2CCCOCOC2)CC1

47
C15H25NO5S
H -1.363 -1.695 0.638
C 0.069 2.026 1.368
C 0.688 -1.035 -2.184
H 0.272 -0.878 2.721
H -4.530 0.193 2.776
O 1.729 -0.017 -5.192
H 0.533 3.007 1.272
H -1.613 1.321 6.551
H -1.148 -1.466 -3.181
N -3.568 0.003 2.991
O -2.942 2.007 2.164
H -1.334 -1.513 2.919
O 0.406 -1.799 -4.465
C 0.849 -1.033 -5.551
C -1.292 0.400 4.664
H 2.545 -0.399 -1.367
H -0.340 0.007 -3.753
C 2.993 -0.464 -4.724
H 3.600 0.439 -4.681
C -0.964 -0.728 0.946
C -1.354 1.623 5.541
H 0.826 -2.082 -1.879
H -0.808 2.030 0.725
H -1.696 0.012 0.618
H -0.773 2.711 3.196
H 2.660 -2.165 -3.435
H -3.333 -0.802 3.541
O -0.116 -0.376 -1.211
H 1.935 0.653 -2.622
C -0.183 -1.024 -3.431
H 0.011 -0.529 -6.036
H -2.087 2.333 5.156
C 2.966 -1.123 -3.349
C -0.774 -0.699 2.466
H -0.389 2.129 5.549
C -2.651 0.962 2.713
H 0.965 -1.374 0.224
S 1.313 0.885 0.720
H 1.320 -1.746 -6.232
C -1.210 0.614 3.140
C 2.063 -0.395 -2.344
H 3.995 -1.125 -2.985
O -1.361 -0.714 5.137
H 3.438 -1.140 -5.463
H 0.640 1.671 3.392
C 0.299 -0.510 0.127
C -0.291 1.803 2.834
SMILES: CC(=O)[C@@]1(C(N)=O)CCS[C@H](O[C@@H]2CCCOCOC2)CC1

47
C15H25NO5S
H -2.357 -0.879 0.450
C 2.412 1.795 -1.427
C 3.189 2.391 -2.618
C -4.278 -1.333 2.629
H -2.022 0.023 2.606
H -4.540 -2.939 -0.194
H -5.204 -3.486 1.350
H 0.776 3.126 -1.825
H -0.930 -3.432 1.232
C 3.502 3.864 -2.585
O -3.036 -1.701 3.156
C 0.350 2.280 0.086
H -1.658 -3.048 -0.313
H 4.210 4.093 -3.375
H -0.639 -1.033 -1.207
C 3.471 1.623 -0.318
C 1.344 2.790 -0.954
H 1.817 -0.110 0.289
S -0.930 1.196 -0.592
H 5.241 0.687 0.025
N 4.501 0.804 -0.643
H -1.056 -1.370 3.126
H 1.849 3.656 -0.528
O -0.341 -1.023 0.832
H -0.196 3.132 0.490
C 1.361 -0.430 -0.649
H 3.912 4.143 -1.614
C -4.369 -2.953 0.882
C -0.143 -0.440 -0.431
C 1.852 0.417 -1.826
H 2.630 -0.119 -2.363
O 3.386 2.171 0.765
H 4.611 0.447 -1.574
C -1.683 -1.450 1.086
H 1.660 -1.470 -0.784
H -3.018 -3.873 2.270
O -4.411 -1.582 1.261
H 0.843 1.793 0.924
H 1.046 0.574 -2.545
H -4.442 -0.258 2.736
H -5.012 -1.898 3.207
C -3.064 -3.670 1.204
O 3.588 1.687 -3.520
C -1.926 -1.067 2.544
C -1.788 -2.941 0.768
H -3.102 -4.638 0.698
H 2.593 4.447 -2.729
SMILES: CC(=O)[C@@]1(C(N)=O)CCS[C@H](O[C@H]2CCCOCOC2)CC1